Vibrations (calculated, gas phase, harmonic)

**O=C(Oc1nnc(OC(=O)c2cnncn2)s1)c1ccccc1, C13H7N5O4S**

Vibrational wavenumbers, cm⁻¹: 17, 19, 36, 42, 44, 74, 82, 95, 131, 139, 168, 231, 237, 255, 319, 338, 353, 405, 409, 415, 440, 450, 463, 488, 590, 594, 612, 623, 660, 692, 695, 696, 707, 716, 735, 757, 797, 812, 817, 867, 878, 907, 947, 962, 990, 1003, 1003, 1018, 1018, 1046, 1064, 1090, 1110, 1117, 1141, 1178, 1179, 1199, 1255, 1264, 1276, 1297, 1324, 1339, 1355, 1361, 1473, 1487, 1516, 1527, 1533, 1567, 1599, 1634, 1652, 1786, 1792, 3189, 3201, 3208, 3216, 3217, 3223, 3224
Zero-point energy: 123.5 kcal/mol
Entropy at 298.15 K (vibrations below 60 cm^-1 counted as 60): 594.1 J/(mol K)
Rotational constants (GHz): 1.162, 0.079, 0.074

**CC(C)(C)CC(=O)C[C@H](O)C(N)=O, C9H17NO3**

Vibrational wavenumbers, cm⁻¹: 17, 36, 56, 88, 120, 126, 222, 226, 249, 262, 282, 284, 324, 334, 346, 351, 396, 401, 422, 459, 484, 524, 536, 612, 681, 711, 750, 770, 826, 853, 903, 934, 950, 956, 964, 967, 1034, 1053, 1068, 1093, 1104, 1118, 1180, 1236, 1251, 1280, 1296, 1317, 1326, 1368, 1400, 1402, 1407, 1409, 1427, 1443, 1449, 1464, 1486, 1494, 1498, 1511, 1517, 1530, 1606, 1744, 1757, 3002, 3022, 3027, 3032, 3043, 3057, 3071, 3094, 3098, 3099, 3106, 3133, 3135, 3137, 3601, 3693, 3743
Zero-point energy: 162.7 kcal/mol
Entropy at 298.15 K (vibrations below 60 cm^-1 counted as 60): 503.5 J/(mol K)
Rotational constants (GHz): 1.469, 0.437, 0.409